Electron affinities of radicals, computed (gas phase, 298.15 K, machine-learned potential, ±3 kJ/mol)

radical	anion	electron affinity (kJ/mol)
[CH2]C(=O)Oc1cc2cccc(CN)c2[nH]1	[CH2-]C(=O)Oc1cc2cccc(CN)c2[nH]1	251
CC(=O)OC1=Cc2cccc(CN)c2[N]1	CC(=O)Oc1cc2cccc(CN)c2[n-]1	283
[CH2]C(=O)Oc1cc2cccc(CO)c2[nH]1	[CH2-]C(=O)Oc1cc2cccc(CO)c2[nH]1	256
CC(=O)OC1=Cc2cccc(CO)c2[N]1	CC(=O)Oc1cc2cccc(CO)c2[n-]1	307
[CH2]C(=O)Oc1cc2cccc(Cl)c2[nH]1	[CH2-]C(=O)Oc1cc2cccc(Cl)c2[nH]1	263
CC(=O)OC1=Cc2cccc(Cl)c2[N]1	CC(=O)Oc1cc2cccc(Cl)c2[n-]1	295
[CH2]C(=O)Oc1cc2cccc(O)c2[nH]1	[CH2-]C(=O)Oc1cc2cccc(O)c2[nH]1	249
CC(=O)Oc1cc2cccc([O])c2[nH]1	CC(=O)Oc1cc2cccc([O-])c2[nH]1	216
CC(=O)OC1=Cc2cccc(O)c2[N]1	CC(=O)Oc1cc2cccc(O)c2[n-]1	278
[CH2]C(=O)Oc1cc2cccc(OC(C)=O)c2[nH]1	[CH2-]C(=O)Oc1cc2cccc(OC(C)=O)c2[nH]1	261
[CH2]C(=O)Oc1cccc2cc(OC(C)=O)[nH]c12	[CH2-]C(=O)Oc1cccc2cc(OC(C)=O)[nH]c12	253
CC(=O)OC1=Cc2cccc(OC(C)=O)c2[N]1	CC(=O)Oc1cc2cccc(OC(C)=O)c2[n-]1	283
[CH2]C(=O)Oc1cc2cccc(S(C)(=O)=O)c2[nH]1	[CH2-]C(=O)Oc1cc2cccc(S(C)(=O)=O)c2[nH]1	271
[CH2]S(=O)(=O)c1cccc2cc(OC(C)=O)[nH]c12	[CH2-]S(=O)(=O)c1cccc2cc(OC(C)=O)[nH]c12	246
CC(=O)OC1=Cc2cccc(S(C)(=O)=O)c2[N]1	CC(=O)Oc1cc2cccc(S(C)(=O)=O)c2[n-]1	315